## Bond dissociation enthalpies (calculated, gas phase, 298.15 K, machine-learned potential, ±2 kJ/mol)

### C=Cc1ncccc1Br

| bond | radicals formed | bond dissociation enthalpy (kJ/mol) |
| --- | --- | --- |
| C-C | [CH]=C + Brc1[c]nccc1 | 473 |
| C-Br | C=Cc1[c]cccn1 + [Br] | 337 |
| C-H | [CH]=Cc1ncccc1Br + [H] | 468 |
| C-H | C=[C]c1ncccc1Br + [H] | 442 |
| C-H | C=Cc1n[c]ccc1Br + [H] | 449 |
| C-H | C=Cc1nc[c]cc1Br + [H] | 475 |
| C-H | C=Cc1ncc[c]c1Br + [H] | 474 |

### C=Cc1ncccc1C(C)=O

| bond | radicals formed | bond dissociation enthalpy (kJ/mol) |
| --- | --- | --- |
| C-C | [CH]=C + CC(=O)c1[c]nccc1 | 448 |
| C-C | C=Cc1[c]cccn1 + C[C]=O | 390 |
| C-C | C=Cc1ncccc1[C]=O + [CH3] | 343 |
| C-H | [CH]=Cc1ncccc1C(C)=O + [H] | 470 |
| C-H | C=[C]c1ncccc1C(C)=O + [H] | 436 |
| C-H | C=Cc1n[c]ccc1C(C)=O + [H] | 445 |
| C-H | C=Cc1nc[c]cc1C(C)=O + [H] | 476 |
| C-H | C=Cc1ncc[c]c1C(C)=O + [H] | 463 |
| C-H | [CH2]C(=O)c1cccnc1C=C + [H] | 399 |